Computed proton affinities of CC(=O)c1cocn1 (gas phase, 298.15 K, machine-learned potential, ±1.9 kJ/mol)

ion formed: atom | proton affinity (kJ/mol)
CC(=O)c1coc[nH+]1: N | 872